**Binding of pairs of molecules, calculated (isolated molecules, best geometry found, against the relaxed molecules far apart, ±0.1 kcal/mol)**

pair: energy gained on contact (kcal/mol)
NC/C=C/CO with c1ccncc1 (pyridine): 9.1
O=C[O-] (formate) with C=CC=O (acrolein): 14.8

12
O=C[O-] and C=CC=O, energy gained on contact 14.8 kcal/mol
O -1.5363 0.3018 2.3438
C -0.5722 1.0729 2.5657
O 0.3705 1.3927 1.8100
H -0.5562 1.5375 3.5856
C -0.5934 -0.7395 -0.4865
C 0.5089 -0.1513 -0.9711
C 1.0248 -0.5704 -2.2688
O 2.0040 -0.1225 -2.8364
H -1.0790 -1.5175 -1.0702
H -1.0100 -0.4496 0.4776
H 1.0049 0.6245 -0.4012
H 0.4341 -1.3784 -2.7485